Calculated conformers (isolated molecules, atoms numbered as in the SMILES, hydrogens last, from a machine-learned potential, ±0.004 eV)

**C=C[C@H]1C(=O)NC(=O)[C@H]1C(=O)O**

| conformer | shape | relative energy (eV) |
| --- | --- | --- |
| 1 | C1-C2-C3-C4 2°; C7-C9-C10-O11 161°; C9-C10-O12-H19 5°; hydrogen bond O12-H···O8 1.80 Å | 0.000 |
| 2 | C1-C2-C3-C4 125°; C7-C9-C10-O11 60°; C9-C10-O12-H19 179° | 0.019 |
| 3 | C1-C2-C3-C4 -161°; C7-C9-C10-O11 -125°; C9-C10-O12-H19 179° | 0.035 |
| 4 | C1-C2-C3-C4 -5°; C7-C9-C10-O11 -141°; C9-C10-O12-H19 177° | 0.055 |
| 5 | C1-C2-C3-C4 -13°; C7-C9-C10-O11 38°; C9-C10-O12-H19 -178° | 0.061 |

19
C=C[C@H]1C(=O)NC(=O)[C@H]1C(=O)O conformer 1, 0.000 eV
C 2.0270 -0.1107 1.4466
C 1.2314 0.7505 0.8159
C 0.6646 0.5644 -0.5719
C 1.0943 -0.7784 -1.1428
O 2.1606 -1.0934 -1.5930
N 0.0111 -1.6501 -1.0011
C -1.1333 -1.0427 -0.5665
O -2.1667 -1.6018 -0.2643
C -0.8750 0.4529 -0.5824
C -1.6424 1.2846 0.4380
O -1.2852 2.3906 0.7336
O -2.7563 0.7405 0.9217
H 2.3693 -1.0316 0.9947
H 2.3770 0.1077 2.4445
H 0.9328 1.6704 1.2985
H 1.0136 1.3666 -1.2192
H 0.0771 -2.6399 -1.1791
H -1.2479 0.7917 -1.5551
H -2.8520 -0.1712 0.5819

19
C=C[C@H]1C(=O)NC(=O)[C@H]1C(=O)O conformer 2, 0.019 eV
C 0.8558 -2.3682 1.2869
C 0.1502 -1.5885 0.4714
C 0.7105 -0.3503 -0.1528
C 0.5885 -0.3330 -1.6752
O 0.7293 -1.2541 -2.4316
N 0.3377 0.9797 -2.0483
C 0.0932 1.8409 -1.0019
O -0.1120 3.0221 -1.0884
C 0.0971 1.0008 0.2778
C -1.3457 0.8585 0.7094
O -2.1979 0.3452 0.0343
O -1.5638 1.3685 1.9278
H 1.8855 -2.1440 1.5326
H 0.4225 -3.2555 1.7234
H -0.8746 -1.8350 0.2266
H 1.7830 -0.3096 0.0519
H 0.2804 1.2692 -3.0114
H 0.6646 1.5063 1.0526
H -2.5044 1.2470 2.1147

19
C=C[C@H]1C(=O)NC(=O)[C@H]1C(=O)O conformer 3, 0.035 eV
C 0.9257 1.6762 -1.6621
C -0.2358 1.0875 -1.3849
C -0.6731 0.6927 -0.0058
C -1.7899 -0.3433 -0.0004
O -2.6866 -0.4571 -0.7922
N -1.6207 -1.1091 1.1410
C -0.4303 -0.8902 1.8041
O -0.0836 -1.4202 2.8250
C 0.3695 0.1186 0.9745
C 1.4918 -0.6222 0.2785
O 2.6541 -0.3401 0.3486
O 1.0114 -1.6551 -0.4383
H 1.1728 1.9536 -2.6760
H 1.6616 1.8912 -0.8989
H -0.9567 0.8888 -2.1679
H -1.1247 1.5657 0.4782
H -2.2744 -1.8215 1.4229
H 0.8231 0.8590 1.6250
H 1.7659 -2.0745 -0.8713

19
C=C[C@H]1C(=O)NC(=O)[C@H]1C(=O)O conformer 4, 0.055 eV
C 0.4532 0.2486 2.4506
C 0.0721 -0.6889 1.5870
C -0.7888 -0.4813 0.3755
C -1.3651 0.9160 0.1765
O -1.8468 1.6442 1.0033
N -1.3074 1.1931 -1.1796
C -0.6447 0.2527 -1.9398
O -0.5131 0.2778 -3.1341
C -0.1050 -0.8026 -0.9804
C 1.4013 -0.7055 -0.8840
O 2.1421 -1.6459 -0.8164
O 1.8076 0.5750 -0.8389
H 1.0884 -0.0131 3.2841
H 0.1309 1.2751 2.3631
H 0.4071 -1.7104 1.7256
H -1.6619 -1.1355 0.4608
H -1.6978 2.0334 -1.5751
H -0.3390 -1.7964 -1.3495
H 2.7668 0.5636 -0.7285

**C=C[C@H]1C(=O)NC(=O)[C@@H]1C(=O)O**

| conformer | shape | relative energy (eV) |
| --- | --- | --- |
| 1 | C1-C2-C3-C4 -145°; C7-C9-C10-O11 -144°; C9-C10-O12-H19 -12°; hydrogen bond O12-H···O8 1.86 Å | 0.000 |
| 2 | C1-C2-C3-C4 129°; C7-C9-C10-O11 -141°; C9-C10-O12-H19 -13°; hydrogen bond O12-H···O8 1.88 Å | 0.024 |
| 3 | C1-C2-C3-C4 -140°; C7-C9-C10-O11 121°; C9-C10-O12-H19 179° | 0.055 |
| 4 | C1-C2-C3-C4 121°; C7-C9-C10-O11 118°; C9-C10-O12-H19 179° | 0.096 |
| 5 | C1-C2-C3-C4 5°; C7-C9-C10-O11 127°; C9-C10-O12-H19 -180° | 0.113 |

19
C=C[C@H]1C(=O)NC(=O)[C@@H]1C(=O)O conformer 1, 0.000 eV
C 0.7530 1.4504 2.0569
C -0.0222 0.3752 1.9453
C -0.1158 -0.4821 0.7175
C -1.5294 -1.0124 0.5130
O -2.2686 -1.4797 1.3336
N -1.8327 -0.8834 -0.8440
C -0.8567 -0.2694 -1.5770
O -0.8657 -0.0953 -2.7770
C 0.2353 0.1685 -0.6173
C 1.6432 -0.1166 -1.1286
O 2.5276 -0.4514 -0.3930
O 1.8300 0.0835 -2.4338
H 0.7837 2.0124 2.9781
H 1.3948 1.7856 1.2533
H -0.6247 0.0410 2.7804
H 0.5196 -1.3629 0.8590
H -2.6888 -1.2290 -1.2483
H 0.1508 1.2577 -0.5475
H 0.9664 0.2079 -2.8706

19
C=C[C@H]1C(=O)NC(=O)[C@@H]1C(=O)O conformer 2, 0.024 eV
C 2.1842 -1.2621 1.4705
C 1.6301 -0.1774 0.9374
C 0.1620 -0.0519 0.6734
C -0.4224 1.2345 1.2483
O -0.2706 1.6915 2.3456
N -1.2113 1.8215 0.2530
C -1.1898 1.1615 -0.9424
O -1.8230 1.4520 -1.9351
C -0.2222 0.0000 -0.8079
C -0.7812 -1.3074 -1.3632
O -0.6006 -2.3603 -0.8225
O -1.4436 -1.1953 -2.5161
H 3.2504 -1.3232 1.6287
H 1.5830 -2.1159 1.7511
H 2.2474 0.6683 0.6537
H -0.3603 -0.8861 1.1454
H -1.7531 2.6571 0.4095
H 0.6425 0.2472 -1.4310
H -1.6215 -0.2541 -2.6985

19
C=C[C@H]1C(=O)NC(=O)[C@@H]1C(=O)O conformer 3, 0.055 eV
C -2.4597 -0.1569 0.8070
C -1.2871 -0.1407 1.4364
C 0.0330 0.0941 0.7681
C 1.1370 -0.8031 1.3182
O 1.3299 -1.1008 2.4665
N 1.9221 -1.1891 0.2448
C 1.4531 -0.7784 -0.9878
O 2.0009 -0.9464 -2.0431
C 0.0921 -0.1275 -0.7476
C -0.0944 1.1098 -1.5847
O -0.9679 1.2717 -2.3906
O 0.8407 2.0357 -1.3002
H -3.3752 -0.3164 1.3566
H -2.5468 -0.0013 -0.2605
H -1.2346 -0.2820 2.5086
H 0.3743 1.1094 0.9966
H 2.7713 -1.7202 0.3528
H -0.6622 -0.8481 -1.0617
H 0.6735 2.7900 -1.8793

19
C=C[C@H]1C(=O)NC(=O)[C@@H]1C(=O)O conformer 4, 0.096 eV
C -1.1738 -2.0500 -1.6112
C -0.2053 -1.1556 -1.4352
C 0.1362 -0.5617 -0.1078
C 1.5838 -0.8201 0.3093
O 2.1921 -1.8524 0.2305
N 2.0790 0.3616 0.8386
C 1.2193 1.4384 0.7578
O 1.4189 2.5361 1.2025
C 0.0019 0.9716 -0.0385
C -1.2804 1.4667 0.5776
O -2.0678 2.1969 0.0459
O -1.4430 0.9711 1.8210
H -1.7650 -2.4073 -0.7789
H -1.3962 -2.4487 -2.5894
H 0.3802 -0.8147 -2.2819
H -0.4790 -1.0198 0.6694
H 2.9924 0.4284 1.2583
H 0.0719 1.4162 -1.0309
H -2.2654 1.3433 2.1631

**C#CC[C@H](C=C)S/C=C\C(C)=O**

| conformer | shape | relative energy (eV) |
| --- | --- | --- |
| 1 | C2-C3-C4-C5 -63°; C3-C4-C5-C6 125°; C3-C4-S7-C8 -175°; C4-S7-C8-C9 178°; C8-C9-C10-C11 1° | 0.000 |
| 2 | C2-C3-C4-C5 -176°; C3-C4-C5-C6 123°; C3-C4-S7-C8 -177°; C4-S7-C8-C9 178°; C8-C9-C10-C11 1° | 0.013 |
| 3 | C2-C3-C4-C5 -65°; C3-C4-C5-C6 -8°; C3-C4-S7-C8 70°; C4-S7-C8-C9 -171°; C8-C9-C10-C11 -1° | 0.022 |
| 4 | C2-C3-C4-C5 -172°; C3-C4-C5-C6 -8°; C3-C4-S7-C8 70°; C4-S7-C8-C9 -170°; C8-C9-C10-C11 1° | 0.027 |
| 5 | C2-C3-C4-C5 -68°; C3-C4-C5-C6 -7°; C3-C4-S7-C8 -74°; C4-S7-C8-C9 175°; C8-C9-C10-C11 0° | 0.049 |

**c1nc2ncc3c(c2s1)CCCCC3**

| conformer | shape | relative energy (eV) |
| --- | --- | --- |
| 1 | differs in other angles | 0.000 |
| 2 | differs in other angles | 0.121 |